Computed geometry (isolated molecules, Å, at the energy minimum)

26
C9H12N2O2S
C 1.4271 -3.5562 0.2574
C -1.2974 1.5560 2.8633
H -1.8512 1.6651 -1.1173
H -2.0097 0.2794 -2.2012
H 1.0303 -3.5972 2.0742
C 0.1914 -0.1116 -0.6289
H -1.5406 1.8547 -2.8483
H 0.4576 2.6193 -0.5891
O 1.8553 -4.0259 -0.7601
H -1.6814 1.9090 3.8174
C 0.7566 -1.3707 -0.7998
O 1.4309 -4.2001 1.4236
C -1.4331 1.1813 -1.9989
N 0.3976 -1.7884 1.5233
H 1.1223 -1.7252 -1.7506
N -0.2516 0.2924 0.5707
H 0.4457 0.3783 -2.6598
H 0.7452 2.8249 -2.3223
S -0.6890 -0.1058 3.1758
C 0.0422 0.8605 -1.7674
C -0.1300 -0.5578 1.5843
C 0.8328 -2.1721 0.3269
H -0.4926 2.2008 2.5248
H 1.8956 1.9164 -1.3366
C 0.8384 2.1331 -1.4863
H -2.0924 1.5398 2.1248
SMILES: CSc1nc(C(=O)O)cc(C(C)C)n1